Reaction enthalpies from bond strengths, calculated (isolated molecules, 298.15 K, bond dissociation enthalpies in kJ/mol, ±2 kJ/mol)

CS(=O)(=O)CC(=O)OC(=O)CCCl + hydrogen sulfide, S → SCCl + CC(=O)OC(=O)CS(C)(=O)=O; broken C-C in CS(=O)(=O)CC(=O)OC(=O)CCCl 354.6, S-H in hydrogen sulfide, S 380.5; formed C-S in SCCl 297.5, C-H in CC(=O)OC(=O)CS(C)(=O)=O 414.7; ΔH 735.1 - 712.2 = 22.9 kJ/mol